Acidities (calculated, gas phase, 298.15 K, ±0.5 kcal/mol)

**O=C(O)CCc1cccc(Br)c1**

ion formed	atom	deprotonation enthalpy (kcal/mol)
O=C([O-])CCc1cccc(Br)c1	O	338.8
O=C(O)[CH-]Cc1cccc(Br)c1	C	359.7

**CC(=O)OC1COC(C)C1**

ion formed	atom	deprotonation enthalpy (kcal/mol)
[CH2-]C(=O)OC1COC(C)C1	C	368.0